**Acidities (calculated, isolated molecules, 298.15 K, from a machine-learned potential, ±2 kJ/mol)**

**CC(=O)OCC(=O)NCO**

ion formed,atom,deprotonation enthalpy (kJ/mol)
CC(=O)OCC(=O)[N-]CO,N,1452
[CH2-]C(=O)OCC(=O)NCO,C,1482
CC(=O)OCC(=O)NC[O-],O,1503
CC(=O)O[CH-]C(=O)NCO,C,1516

**CS(=O)(=O)NC(B(O)O)C(=O)O**

ion formed,atom,deprotonation enthalpy (kJ/mol)
CS(=O)(=O)NC(B(O)O)C(=O)[O-],O,1318
CS(=O)(=O)[N-]C(B(O)O)C(=O)O,N,1346
CS(=O)(=O)N[C-](B(O)O)C(=O)O,C,1374
CS(=O)(=O)NC(B([O-])O)C(=O)O,O,1428
[CH2-]S(=O)(=O)NC(B(O)O)C(=O)O,C,1467

**O=C(O)CC(=O)OCl**

ion formed,atom,deprotonation enthalpy (kJ/mol)
O=C(O)[CH-]C(=O)OCl,C,1365
O=C([O-])CC(=O)OCl,O,1383

**COC(=O)c1cc(S)[nH]n1**

ion formed,atom,deprotonation enthalpy (kJ/mol)
COC(=O)c1cc([S-])[nH]n1,S,1361
COC(=O)c1cc(S)[n-]n1,N,1407